Bonds broken and formed (calculated, gas phase, 298.15 K, bond dissociation enthalpies in kJ/mol, machine-learned potential, ±2 kJ/mol)

COC(C)(O)C(N)=O + chloromethane, CCl -> COC(C)(C)O + NC(=O)Cl
Broken: C-C in COC(C)(O)C(N)=O 360.4, C-Cl in chloromethane, CCl 349.7
Formed: C-C in COC(C)(C)O 369.5, C-Cl in NC(=O)Cl 353.2
ΔH = 710.1 - 722.7 = -12.6 kJ/mol